Deprotonation enthalpies (calculated, isolated molecules, 298.15 K, ±0.019 eV):

CC(=O)C=C=O:

{"ion_formed": "[CH2-]C(=O)C=C=O", "atom": "C", "deprotonation_enthalpy_ev": 15.767}

CC(=O)CC=C=O:

{"ion_formed": "CC(=O)[CH-]C=C=O", "atom": "C", "deprotonation_enthalpy_ev": 15.426}
{"ion_formed": "[CH2-]C(=O)CC=C=O", "atom": "C", "deprotonation_enthalpy_ev": 15.689}

CC(=O)OC=C=O:

{"ion_formed": "[CH2-]C(=O)OC=C=O", "atom": "C", "deprotonation_enthalpy_ev": 15.788}